Geometry and vibrations, calculated (isolated molecules, Å, at the energy minimum)

c1ccc2cc(Oc3ccc4nn[nH]c4c3)ccc2c1, C16H11N3O:

31
C16H11N3O
C -0.172 -4.819 1.376
H -3.351 2.962 0.249
C 0.749 -1.255 1.953
N -1.749 5.315 -0.931
O 1.497 0.904 -0.900
H 1.316 0.797 1.720
C 0.451 -2.480 1.304
C 1.079 -0.138 1.234
C -0.800 4.320 -1.000
C -0.638 1.935 -0.423
C -0.113 -4.878 -0.034
H 0.064 -3.594 3.109
C 1.113 -0.209 -0.177
N -2.608 3.504 -0.153
N -2.824 4.817 -0.424
C 0.505 -2.538 -0.113
H 2.264 3.126 -1.738
H -1.070 1.023 -0.041
C 0.105 -3.646 2.029
H 0.265 -3.807 -1.842
H 0.953 5.254 -1.861
H 0.877 -1.390 -1.923
C 0.837 -1.368 -0.843
H -0.436 -5.704 1.938
C 0.522 4.346 -1.468
C 0.218 -3.764 -0.762
C 1.240 3.177 -1.399
C -1.348 3.140 -0.497
C 0.664 1.992 -0.880
H -0.329 -5.809 -0.538
H 0.720 -1.215 3.034

Frequencies (harmonic, cm-1): 17, 35, 50, 125, 137, 185, 237, 244, 274, 305, 357, 398, 418, 438, 448, 478, 480, 488, 511, 528, 579, 604, 633, 639, 673, 696, 742, 766, 770, 778, 781, 790, 824, 831, 839, 842, 877, 905, 919, 968, 972, 973, 981, 983, 998, 1008, 1034, 1039, 1132, 1137, 1155, 1168, 1170, 1197, 1233, 1249, 1273, 1286, 1289, 1296, 1336, 1381, 1393, 1403, 1415, 1420, 1474, 1493, 1504, 1541, 1551, 1624, 1638, 1648, 1675, 1683, 3176, 3180, 3181, 3194, 3195, 3204, 3206, 3207, 3215, 3221, 3682
Zero-point energy: 148.7 kcal/mol
Entropy at 298.15 K (vibrations below 60 cm^-1 counted as 60): 498.1 J/(mol K)
Rotational constants (GHz): 0.953, 0.156, 0.148

c1ccc2cc(S[C@H]3CCC[C@H]4CCCC[C@H]4N3)ccc2c1, C20H25NS:

47
C20H25NS
H -0.354 0.041 -4.014
H 2.028 -0.382 -4.605
C -0.253 -0.930 3.068
C 1.531 -3.055 -1.751
H -3.461 3.399 5.246
H 2.280 -3.599 -2.331
C 1.557 0.300 -1.272
H 1.582 0.358 0.762
H 0.701 -3.749 -1.599
H 2.252 1.145 -1.340
H 0.008 -1.626 -2.248
C -0.660 -0.054 4.038
H 2.201 -3.616 0.204
C -1.814 0.029 1.496
C 0.384 0.840 -3.906
H -0.030 1.550 -0.540
C -2.132 1.805 4.767
H 1.825 -1.722 1.452
H -0.978 2.106 -2.797
H -0.218 -0.091 5.025
H -0.603 0.117 -1.366
C 1.776 0.238 -3.743
C 2.162 -2.710 -0.402
N 1.846 -0.294 0.035
C 0.153 0.903 -1.402
C -3.283 1.885 2.221
H -1.685 1.770 5.753
C -3.700 2.754 3.196
H 0.340 1.434 -4.820
H 3.189 -2.372 -0.543
S -0.342 -2.047 0.529
C 0.029 1.700 -2.698
H -2.254 0.067 0.508
C -3.121 2.712 4.484
C 1.024 -1.861 -2.562
C 1.898 -0.605 -2.467
H 2.509 1.050 -3.708
C -2.266 0.934 2.489
C -0.831 -0.892 1.771
H -3.725 1.911 1.234
H 2.943 -0.911 -2.366
C -1.679 0.898 3.779
H 0.954 -2.163 -3.610
H 0.712 2.554 -2.658
H 0.500 -1.674 3.288
C 1.481 -1.622 0.423
H -4.477 3.475 2.982

Frequencies (harmonic, cm-1): 12, 28, 53, 87, 98, 125, 150, 168, 183, 210, 215, 252, 268, 297, 317, 338, 376, 388, 395, 400, 414, 429, 451, 482, 508, 521, 524, 550, 588, 607, 611, 648, 651, 678, 737, 755, 777, 781, 784, 810, 821, 828, 857, 862, 866, 871, 891, 910, 921, 942, 960, 970, 971, 982, 992, 997, 1002, 1037, 1047, 1058, 1073, 1085, 1099, 1108, 1139, 1142, 1153, 1158, 1159, 1172, 1187, 1216, 1222, 1234, 1242, 1265, 1276, 1280, 1287, 1294, 1309, 1317, 1343, 1348, 1362, 1367, 1370, 1384, 1387, 1388, 1390, 1394, 1399, 1414, 1420, 1426, 1464, 1482, 1485, 1491, 1492, 1498, 1500, 1508, 1515, 1535, 1540, 1614, 1630, 1671, 2988, 3014, 3015, 3026, 3028, 3029, 3032, 3038, 3046, 3066, 3068, 3071, 3077, 3078, 3087, 3094, 3102, 3172, 3173, 3177, 3181, 3192, 3192, 3205, 3526
Zero-point energy: 257.8 kcal/mol
Entropy at 298.15 K (vibrations below 60 cm^-1 counted as 60): 575.4 J/(mol K)
Rotational constants (GHz): 0.498, 0.157, 0.132

c1ccc2cc(S[C@H]3CCC[C@H]4CCCC[C@@H]4N3)ccc2c1, C20H25NS:

47
C20H25NS
H 1.071 -1.202 -2.450
H 0.837 0.306 -0.740
C 4.027 -1.114 4.318
H 0.629 -1.201 4.202
C -2.363 0.913 -3.095
H 4.560 -2.057 0.395
H -0.325 0.833 1.144
C -0.819 1.508 0.441
H -3.621 2.930 -1.884
H 4.828 -0.935 5.021
C 1.157 -2.153 0.287
C 1.926 -1.584 2.521
H -3.214 0.270 -2.841
H -2.752 1.672 -3.778
H -0.650 -2.002 -3.771
C 0.084 -1.052 -2.014
H -2.726 1.379 1.424
C 2.685 -1.033 4.754
H -3.641 3.500 0.545
C -0.993 -1.228 -3.084
C -1.905 1.629 -1.826
C 4.313 -1.418 3.012
H -0.429 0.632 -4.033
H -1.907 -1.612 -2.621
C -3.118 2.283 -1.161
H -0.147 -1.750 1.921
C -2.035 2.158 1.086
H 2.472 -0.793 5.786
C -2.749 3.064 0.092
H 5.339 -1.483 2.675
H -1.193 2.414 -2.109
S -0.168 -2.476 -0.833
H -1.813 -0.112 -0.549
C 1.658 -1.261 3.874
N 0.083 0.244 -1.413
C -1.165 0.733 -0.827
C 0.882 -1.824 1.593
H -3.834 1.498 -0.894
C 2.507 -2.241 -0.144
H 2.714 -2.522 -1.168
H -1.732 2.718 1.971
C -1.335 0.058 -3.834
H -1.760 -0.217 -4.801
C 3.272 -1.660 2.083
C 3.532 -1.989 0.728
H -0.093 2.284 0.175
H -2.089 3.894 -0.178

Frequencies (harmonic, cm-1): 12, 20, 38, 69, 83, 118, 124, 177, 184, 211, 228, 267, 287, 302, 330, 340, 341, 376, 391, 401, 416, 434, 440, 482, 491, 501, 521, 527, 546, 598, 612, 649, 651, 682, 736, 756, 778, 780, 782, 817, 830, 839, 865, 866, 873, 882, 912, 914, 932, 960, 963, 971, 984, 984, 993, 998, 1024, 1030, 1038, 1069, 1087, 1101, 1107, 1124, 1136, 1143, 1152, 1154, 1159, 1172, 1181, 1216, 1230, 1233, 1249, 1264, 1274, 1281, 1286, 1293, 1309, 1316, 1335, 1347, 1365, 1367, 1373, 1376, 1383, 1387, 1391, 1393, 1394, 1406, 1413, 1414, 1464, 1482, 1487, 1490, 1491, 1491, 1496, 1501, 1508, 1520, 1540, 1614, 1630, 1671, 2960, 2996, 3000, 3007, 3012, 3019, 3023, 3023, 3036, 3053, 3062, 3064, 3066, 3074, 3079, 3085, 3089, 3173, 3174, 3176, 3178, 3193, 3193, 3206, 3525
Zero-point energy: 257.4 kcal/mol
Entropy at 298.15 K (vibrations below 60 cm^-1 counted as 60): 580.6 J/(mol K)
Rotational constants (GHz): 0.452, 0.157, 0.127